Torsional profiles, computed (gas phase, the rest relaxed at each angle, atoms numbered as in the SMILES, hydrogens last, ±0.4 kJ/mol)

N#CCCC1CCC1:

| C2-C3-C4-C5 angle (degrees) | torsional energy (kJ/mol) |
| --- | --- |
| -165 | 2.8 |
| -150 | 7.0 |
| -135 | 11.8 |
| -120 | 13.9 |
| -105 | 11.7 |
| -90 | 6.3 |
| -75 | 1.5 |
| -60 | 0.0 |
| -45 | 2.5 |
| -30 | 7.9 |
| -15 | 13.6 |
| 0 | 16.4 |
| 15 | 13.6 |
| 30 | 7.9 |
| 45 | 2.5 |
| 60 | 0.0 |
| 75 | 1.5 |
| 90 | 6.3 |
| 105 | 11.7 |
| 120 | 13.9 |
| 135 | 11.8 |
| 150 | 7.0 |
| 165 | 2.8 |
| 180 | 1.3 |

O=[N+]([O-])/C=C/CCl:

| O1-N2-C4-C5 angle (degrees) | torsional energy (kJ/mol) |
| --- | --- |
| -165 | 0.9 |
| -150 | 3.8 |
| -135 | 8.6 |
| -120 | 14.5 |
| -105 | 19.9 |
| -90 | 22.0 |
| -75 | 19.7 |
| -60 | 14.5 |
| -45 | 8.8 |
| -30 | 4.0 |
| -15 | 1.0 |
| 0 | 0.0 |
| 15 | 1.0 |
| 30 | 4.0 |
| 45 | 8.8 |
| 60 | 14.5 |
| 75 | 19.7 |
| 90 | 22.0 |
| 105 | 19.9 |
| 120 | 14.5 |
| 135 | 8.6 |
| 150 | 3.8 |
| 165 | 0.9 |
| 180 | 0.0 |

O=C1OC[C@@H]1c1ccc(C(F)(F)F)cc1:

| C8-C9-C10-F11 angle (degrees) | torsional energy (kJ/mol) |
| --- | --- |
| -165 | 0.1 |
| -150 | 0.1 |
| -135 | 0.1 |
| -120 | 0.1 |
| -105 | 0.1 |
| -90 | 0.0 |
| -75 | 0.1 |
| -60 | 0.1 |
| -45 | 0.1 |
| -30 | 0.1 |
| -15 | 0.1 |
| 0 | 0.1 |
| 15 | 0.0 |
| 30 | 0.0 |
| 45 | 0.1 |
| 60 | 0.1 |
| 75 | 0.1 |
| 90 | 0.1 |
| 105 | 0.1 |
| 120 | 0.1 |
| 135 | 0.0 |
| 150 | 0.0 |
| 165 | 0.1 |
| 180 | 0.1 |

c1cnc(-c2cccs2)nc1:

| N3-C4-C5-C6 angle (degrees) | torsional energy (kJ/mol) |
| --- | --- |
| -165 | 1.7 |
| -150 | 6.6 |
| -135 | 14.0 |
| -120 | 22.7 |
| -105 | 30.4 |
| -90 | 33.8 |
| -75 | 30.6 |
| -60 | 23.0 |
| -45 | 14.2 |
| -30 | 6.6 |
| -15 | 1.7 |
| 0 | 0.0 |
| 15 | 1.7 |
| 30 | 6.6 |
| 45 | 14.2 |
| 60 | 23.0 |
| 75 | 30.6 |
| 90 | 33.8 |
| 105 | 30.4 |
| 120 | 22.7 |
| 135 | 14.0 |
| 150 | 6.6 |
| 165 | 1.7 |
| 180 | 0.0 |

CO/C=C/c1ccncc1:

| C3-C4-C5-C6 angle (degrees) | torsional energy (kJ/mol) |
| --- | --- |
| -165 | 0.0 |
| -150 | 0.7 |
| -135 | 3.3 |
| -120 | 7.9 |
| -105 | 12.7 |
| -90 | 14.8 |
| -75 | 12.6 |
| -60 | 7.9 |
| -45 | 3.3 |
| -30 | 0.7 |
| -15 | 0.0 |
| 0 | 0.0 |
| 15 | 0.0 |
| 30 | 0.7 |
| 45 | 3.3 |
| 60 | 7.9 |
| 75 | 12.6 |
| 90 | 14.8 |
| 105 | 12.7 |
| 120 | 7.9 |
| 135 | 3.3 |
| 150 | 0.7 |
| 165 | 0.0 |
| 180 | 0.1 |